**Computed isomers (isolated molecules, 298.15 K, machine-learned potential, ±0.9 kJ/mol)**

C11H14N2O2

isomer: relative enthalpy (kJ/mol)
CC(C)c1ccc(/C=N/O)cc1/C=N/O: 0.0
CC(C)c1ccc(/C=N/O)cc1/C=N\O: 8.3
CC(C)c1ccc(/C=N\O)cc1/C=N/O: 8.8
CC(C)c1ccc(/C=N\O)cc1/C=N\O: 16.6

C6H11N

C=C(C)/C=C/CN: 0.0
C=C(C)/C=C\CN: 16.9